Bond lengths and angles, computed (gas phase, atoms numbered as in the SMILES, hydrogens last)

COc1cc(C(=O)[C@@H]2CCCSC2)cc(C(C)(C)C)c1:

bond: length (Å)
- C1-O2: 1.416
- O2-C3: 1.358
- C3:C4: 1.383
- C4:C5: 1.401
- C5-C6: 1.497
- C6=O7: 1.217
- C6-C8: 1.518
- C8-C9: 1.537
- C9-C10: 1.525
- C10-C11: 1.521
- C11-S12: 1.806
- S12-C13: 1.805
- C5:C14: 1.387
- C14:C15: 1.403
- C15-C16: 1.525
- C16-C17: 1.533
- C16-C18: 1.526
- C16-C19: 1.533
- C15:C20: 1.385
- C20:C3: 1.402
- C13-C8: 1.523

angle: value (degrees)
- C1-O2-C3: 116.6
- O2-C3-C4: 124.4
- O2-C3-C20: 115.1
- C4-C3-C20: 120.5
- C3-C4-C5: 118.9
- C4-C5-C6: 117.1
- C4-C5-C14: 120.4
- C6-C5-C14: 122.5
- C5-C6-O7: 120.3
- C5-C6-C8: 119.0
- O7-C6-C8: 120.6
- C6-C8-C9: 109.1
- C6-C8-C13: 110.6
- C9-C8-C13: 111.0

COc1cc(C(=O)C[C@@H](C=O)CO)cs1:

bond: length (Å)
- C1-O2: 1.422
- O2-C3: 1.343
- C3:C4: 1.362
- C4:C5: 1.432
- C5-C6: 1.475
- C6=O7: 1.216
- C6-C8: 1.518
- C8-C9: 1.525
- C9-C10: 1.503
- C10=O11: 1.210
- C9-C12: 1.523
- C12-O13: 1.416
- C5:C14: 1.369
- C14:S15: 1.712
- S15:C3: 1.732

angle: value (degrees)
- C1-O2-C3: 114.2
- O2-C3-C4: 131.1
- O2-C3-S15: 116.3
- C4-C3-S15: 112.5
- C3-C4-C5: 111.3
- C4-C5-C6: 121.9
- C4-C5-C14: 113.0
- C6-C5-C14: 125.1
- C5-C6-O7: 120.6
- C5-C6-C8: 118.0
- O7-C6-C8: 121.4
- C6-C8-C9: 112.0
- C8-C9-C10: 109.3
- C8-C9-C12: 112.1

COc1cc(C(=O)N(C)[C@@H]2CC[C@@H]2O)cc2cc(NN)nnc12:

bond: length (Å)
- C1-O2: 1.417
- O2-C3: 1.342
- C3:C4: 1.372
- C4:C5: 1.419
- C5-C6: 1.497
- C6=O7: 1.232
- C6-N8: 1.356
- N8-C9: 1.457
- N8-C10: 1.454
- C10-C11: 1.546
- C11-C12: 1.549
- C12-C13: 1.546
- C13-O14: 1.397
- C5:C15: 1.368
- C15:C16: 1.419
- C16:C17: 1.398
- C17:C18: 1.378
- C18-N19: 1.382
- N19-N20: 1.407
- C18:N21: 1.358
- N21:N22: 1.301
- N22:C23: 1.353
- C23:C3: 1.437
- C13-C10: 1.570
- C23:C16: 1.415

angle: value (degrees)
- C1-O2-C3: 116.7
- O2-C3-C4: 124.9
- O2-C3-C23: 115.7
- C4-C3-C23: 119.4
- C3-C4-C5: 120.3
- C4-C5-C6: 116.6
- C4-C5-C15: 121.6
- C6-C5-C15: 121.6
- C5-C6-O7: 119.1
- C5-C6-N8: 118.6
- O7-C6-N8: 122.3
- C6-N8-C9: 123.0
- C6-N8-C10: 119.9
- C9-N8-C10: 114.7

COc1cc(C(=O)N(C)[C@@H]2CC[C@H]2O)cc2cc(NN)nnc12:

bond: length (Å)
- C1-O2: 1.416
- O2-C3: 1.342
- C3:C4: 1.371
- C4:C5: 1.426
- C5-C6: 1.498
- C6=O7: 1.230
- C6-N8: 1.358
- N8-C9: 1.452
- N8-C10: 1.455
- C10-C11: 1.539
- C11-C12: 1.549
- C12-C13: 1.537
- C13-O14: 1.395
- C5:C15: 1.364
- C15:C16: 1.422
- C16:C17: 1.391
- C17:C18: 1.387
- C18-N19: 1.381
- N19-N20: 1.411
- C18:N21: 1.352
- N21:N22: 1.310
- N22:C23: 1.345
- C23:C3: 1.440
- C13-C10: 1.537
- C23:C16: 1.418

angle: value (degrees)
- C1-O2-C3: 116.8
- O2-C3-C4: 125.0
- O2-C3-C23: 115.6
- C4-C3-C23: 119.4
- C3-C4-C5: 120.3
- C4-C5-C6: 120.1
- C4-C5-C15: 121.6
- C6-C5-C15: 118.2
- C5-C6-O7: 119.7
- C5-C6-N8: 118.7
- O7-C6-N8: 121.5
- C6-N8-C9: 123.6
- C6-N8-C10: 115.2
- C9-N8-C10: 119.0

COc1cc(C(=O)N(c2ccccn2)[Si](C)(C)C)n[nH]1:

bond: length (Å)
- C1-O2: 1.423
- O2-C3: 1.339
- C3:C4: 1.374
- C4:C5: 1.415
- C5-C6: 1.483
- C6=O7: 1.225
- C6-N8: 1.371
- N8-C9: 1.424
- C9:C10: 1.393
- C10:C11: 1.384
- C11:C12: 1.391
- C12:C13: 1.387
- C13:N14: 1.337
- N8-Si15: 1.790
- Si15-C16: 1.865
- Si15-C17: 1.857
- Si15-C18: 1.857
- C5:N19: 1.328
- N19:N20: 1.348
- N20:C3: 1.352
- N14:C9: 1.329

angle: value (degrees)
- C1-O2-C3: 113.4
- O2-C3-C4: 134.2
- O2-C3-N20: 118.4
- C4-C3-N20: 107.4
- C3-C4-C5: 103.4
- C4-C5-C6: 123.4
- C4-C5-N19: 112.6
- C6-C5-N19: 123.9
- C5-C6-O7: 118.9
- C5-C6-N8: 120.8
- O7-C6-N8: 120.3
- C6-N8-C9: 121.3
- C6-N8-Si15: 115.3
- C9-N8-Si15: 120.5

COc1cc(C(=O)N[C@@H]2CN[C@@H]3COCC[C@@H]3C2)ccn1:

bond: length (Å)
- C1-O2: 1.425
- O2-C3: 1.344
- C3:C4: 1.402
- C4:C5: 1.378
- C5-C6: 1.504
- C6=O7: 1.222
- C6-N8: 1.349
- N8-C9: 1.451
- C9-C10: 1.520
- C10-N11: 1.458
- N11-C12: 1.460
- C12-C13: 1.521
- C13-O14: 1.409
- O14-C15: 1.418
- C15-C16: 1.516
- C16-C17: 1.529
- C17-C18: 1.533
- C5:C19: 1.403
- C19:C20: 1.380
- C20:N21: 1.343
- N21:C3: 1.320
- C18-C9: 1.532
- C17-C12: 1.534

angle: value (degrees)
- C1-O2-C3: 116.3
- O2-C3-C4: 116.4
- O2-C3-N21: 119.5
- C4-C3-N21: 124.2
- C3-C4-C5: 118.1
- C4-C5-C6: 117.3
- C4-C5-C19: 118.6
- C6-C5-C19: 124.1
- C5-C6-O7: 121.3
- C5-C6-N8: 116.1
- O7-C6-N8: 122.7
- C6-N8-C9: 122.0
- N8-C9-C10: 107.4
- N8-C9-C18: 113.1